# Calculated geometry (isolated molecules, Å, at the energy minimum)

50
C14H31N3OSi
N -0.3616 -1.7223 -0.6986
H 1.7214 3.3566 1.0214
H 0.9218 -3.1861 -1.3453
N 1.9622 -1.4071 -0.8507
C -0.6994 0.1709 1.5950
H -3.0773 2.8541 -0.9176
H -3.4647 1.1606 -1.2538
H 0.0674 0.2789 -1.0329
C -2.6506 1.8649 -1.0664
C -2.8092 -0.6179 0.7325
C 2.1096 -2.1751 -3.6107
C 3.2810 -1.5092 -2.8990
Si 0.1147 1.8055 2.0969
H -3.6897 -0.3660 0.1420
O -1.9344 1.5574 0.1099
C 0.8289 -2.0925 -1.4523
H -1.7895 3.3902 2.0093
C 3.2389 -1.8338 -1.4153
H 2.0850 0.6611 3.0944
C -2.9264 -0.2730 2.2144
C -1.5703 0.1826 0.3225
C 1.0917 2.5342 0.6758
H 3.4005 -2.9158 -1.2863
H 4.0371 -1.3157 -0.8853
H 1.8207 2.2292 3.8546
H -1.1026 -2.3724 -0.9209
N -1.5517 -0.3133 2.7227
C 0.7965 -1.7749 -2.9454
H -1.3192 -1.2833 2.8964
H -1.4369 -0.2472 -1.7902
H 0.1029 -0.5537 1.4365
C -1.1265 3.0151 2.7870
H -1.7316 2.5236 3.5508
H 1.9404 -1.5919 0.1448
H 4.2294 -1.8419 -3.3222
H 2.0969 -1.9102 -4.6684
H 0.6373 -0.7024 -3.0736
H -2.0022 1.8928 -1.9450
H -3.3170 0.7397 2.3268
H -0.6210 3.8620 3.2548
H 3.2204 -0.4261 -3.0245
C 1.3164 1.3460 3.4584
C -0.8145 -0.3477 -0.8953
H -2.6106 -1.6867 0.6251
H -3.5620 -0.9522 2.7796
H 1.7459 1.7804 0.2309
H -0.0471 -2.2967 -3.4033
H 2.2267 -3.2618 -3.5560
H 0.4316 2.9127 -0.1041
H 0.7907 0.8586 4.2805
SMILES: CO[C@]1(CN[C@H]2CCCCN2)CCN[C@@H]1[Si](C)(C)C

50
C17H26N3O2PS
H 0.1764 -1.7514 2.3315
C 1.4157 -2.8179 -4.1944
C -0.2300 -1.3293 1.4084
H 1.3485 -0.6139 -2.5126
H -1.9157 -1.9377 -2.3633
H 2.7737 -3.2517 -0.7197
H 1.5466 -0.1665 1.2601
H -0.7142 1.6134 -1.3016
H -0.8875 -0.5134 1.7156
O 1.8701 0.8467 -0.7650
N -0.2390 1.9116 0.7254
C 0.9454 -0.7881 0.5960
C -1.1813 2.2871 1.6407
C 1.8584 1.8807 -1.7304
H 1.5446 1.5280 -2.7162
C 0.6506 0.0883 -0.6296
H 1.6360 3.5929 4.9081
O -1.7591 -1.9023 -0.3873
H 2.1130 -3.5236 -4.6478
H 1.5869 -1.6103 0.2807
C 0.6911 3.4111 4.4192
H 1.8499 -1.8187 -4.2575
N 0.1099 -2.1201 -1.8193
H 2.9991 -1.9150 -1.8662
C -1.6662 3.2184 3.8489
H 1.2123 2.7076 -1.4274
H -0.3644 -0.2221 -2.5357
H -0.4375 -3.2541 0.4583
C -2.5572 2.2080 1.4350
N 0.5888 2.9193 3.2270
H 0.4903 -2.8431 -4.7686
H -1.4070 0.4386 -0.1956
C 0.4231 -0.7083 -1.9466
C 2.7326 -2.9692 -1.7701
P 1.0851 -3.3595 -2.4677
C -0.7455 2.8041 2.8824
C -3.0472 3.1385 3.6400
H -3.7557 3.4555 4.3898
S -0.7957 3.7767 5.2358
C -0.5190 1.0410 -0.3876
H 3.4698 -3.5652 -2.3097
H -1.8200 -2.7684 1.4509
C -1.2818 -2.4134 -1.6085
H -1.4054 -3.4989 -1.6565
H -2.9405 1.8313 0.4980
C -1.0654 -2.4084 0.7502
H -4.5193 2.5474 2.2184
H 0.7165 1.9559 1.0423
C -3.4606 2.6269 2.4232
H 2.8807 2.2416 -1.8010
SMILES: CO[C@]1(CNc2cccc3scnc23)CCCOCN(P(C)C)C1

42
C13H23BrN4O
H 2.0466 -0.5819 -2.1498
C 0.5354 -0.4961 0.1213
N -2.5644 1.3307 3.2550
H 4.0742 2.5488 0.2935
C 2.6050 0.9641 0.1750
N -1.6295 1.1285 1.0651
C -1.8113 0.4412 -0.2073
H -0.2358 -1.9326 -2.1202
Br -3.5586 0.7665 5.8348
H 0.2114 -0.1688 -3.7393
C -2.4258 -2.5909 -0.3904
H -1.8037 2.1192 1.0284
H 3.9850 -0.2909 -0.9363
H -0.4592 1.0600 -2.6969
C 0.0894 0.1145 -2.6932
C -0.7266 -0.9655 -1.9832
C 3.2128 2.2742 -0.3149
H -2.7294 -3.3506 0.3251
H 1.9830 1.1273 -2.5534
C 1.2893 0.6474 -0.5533
H -2.8372 0.0754 -0.3188
H 3.5561 2.1897 -1.3468
H -1.7177 -1.0374 -2.4376
H 1.0891 -1.4295 -0.0007
H -1.6611 1.1941 -0.9770
H 0.6731 1.5511 -0.4705
H -2.1541 -3.0767 -1.3268
H 0.4384 -0.3083 1.1914
H 2.3416 1.0960 1.2293
N -2.6705 -0.8807 3.7840
H -1.8612 -1.4604 1.9320
C -2.1264 0.6092 2.2333
H 3.2437 -1.1084 0.4423
H -3.2715 -1.9233 -0.5663
O -1.3182 -1.9209 0.1899
H 4.5066 0.0884 0.6987
C -2.8696 0.3631 4.1548
N -2.1814 -0.6991 2.5186
C -0.8449 -0.7286 -0.4764
C 3.6372 -0.1564 0.0887
H 2.4908 3.0899 -0.2639
C 1.4493 0.3275 -2.0382
SMILES: CO[C@]1(CNc2nc(Br)n[nH]2)CCC[C@H](C(C)C)C1

48
C14H27BrN2O3S
O -1.7928 -3.8500 -1.0593
C -0.0979 5.1196 2.3684
H 2.3890 0.8564 -1.6657
H -2.1342 -1.8843 -0.5150
H 0.0467 -0.9610 3.6258
H -1.5521 -1.8797 -4.3191
H -0.1129 1.1897 2.9789
H 2.9784 1.5533 -0.1547
C 0.9904 0.7363 -0.0018
Br 0.3412 0.4072 -3.4392
H 0.9314 3.2168 2.7728
S 1.0710 3.5789 0.3500
C -1.0240 -2.8055 -4.0765
H 1.7762 1.3074 1.9024
H 2.9112 -0.1992 -0.3530
N -0.4526 -0.7859 2.7573
N -0.1413 0.5101 2.2310
H -0.2624 -2.2848 1.6073
H -1.3469 -3.9007 -0.2030
H -0.7337 2.0357 0.1648
H 1.5403 -1.6669 -1.5173
C 2.3998 0.7361 -0.5857
H -1.6712 3.9919 1.2882
C -1.0604 3.9855 2.1783
C 0.9206 -2.8298 0.1478
H 1.8156 -2.5503 0.7133
H 1.6596 -0.4318 1.6904
H -1.6083 0.0734 -1.9838
C 1.1371 0.5120 1.5132
H 1.1321 -3.7783 -0.3458
H -1.4422 -0.7943 2.9706
H -0.4743 -3.1326 -4.9541
O -0.1617 -3.0669 1.0346
C -0.6166 -0.3690 -1.9398
H -0.7272 -0.4847 0.1530
C 0.2710 2.0691 -0.2601
H 0.1008 5.4607 3.3729
C 0.6402 -1.7819 -0.9068
H -1.5251 3.5573 3.0542
C 0.0959 -0.3776 -0.5600
H -1.7411 -3.5764 -3.7918
H -0.0669 5.8799 1.6035
H 0.1797 2.2243 -1.3346
C -1.8304 -2.4824 -1.3783
C -0.5091 -1.9352 -1.9200
O -0.0595 -2.5998 -3.0606
H -2.5972 -2.3476 -2.1420
C 0.4138 3.7550 1.9888
SMILES: CO[C@]1(CO)[C@H](Br)[C@H]([C@](C)(CNN)CSC2CC2)[C@H]1CO